Calculated conformers (gas phase, atoms numbered as in the SMILES, hydrogens last, from a machine-learned potential, ±0.1 kcal/mol):

**C=CN1CC[C@@H]2CCN(C(C)(C)C)C[C@H]2[C@@H]1B(O)O**

conformer,shape,ΔE (kcal/mol)
1,C1-C2-N3-C4 -137°; C8-N9-C10-C11 -173°; C15-C16-B17-O18 92°; C16-B17-O18-H45 -177°; C16-B17-O19-H46 -10°; C5 on C6 equatorial; C10 on N9 equatorial; C16 on C15 equatorial,0.00
2,C1-C2-N3-C4 143°; C8-N9-C10-C11 -170°; C15-C16-B17-O18 20°; C16-B17-O18-H45 176°; C16-B17-O19-H46 11°; C5 on C6 equatorial; C10 on N9 equatorial; C16 on C15 equatorial,1.63
3,C1-C2-N3-C4 161°; C8-N9-C10-C11 -63°; C15-C16-B17-O18 96°; C16-B17-O18-H45 7°; C16-B17-O19-H46 179°; C5 on C6 equatorial; C10 on N9 equatorial; C16 on C15 equatorial,6.77
4,C1-C2-N3-C4 143°; C8-N9-C10-C11 -175°; C15-C16-B17-O18 3°; C16-B17-O18-H45 178°; C16-B17-O19-H46 179°; C5 on C6 equatorial; C10 on N9 equatorial; C16 on C15 equatorial,8.00
5,C1-C2-N3-C4 -5°; C8-N9-C10-C11 179°; C15-C16-B17-O18 125°; C16-B17-O18-H45 178°; C16-B17-O19-H46 -175°; C5 on C6 equatorial; C10 on N9 equatorial; C16 on C15 equatorial,11.43

**C=CN1CC[C@@H]2CCN(C(C)(C)C)C[C@H]2[C@H]1B(O)O**

conformer,shape,ΔE (kcal/mol)
1,C1-C2-N3-C4 5°; C8-N9-C10-C11 68°; C15-C16-B17-O18 74°; C16-B17-O18-H45 177°; C16-B17-O19-H46 -1°; C5 on C6 equatorial; C10 on N9 equatorial; C16 on C15 equatorial,0.00
2,C1-C2-N3-C4 -152°; C8-N9-C10-C11 56°; C15-C16-B17-O18 84°; C16-B17-O18-H45 176°; C16-B17-O19-H46 178°; C5 on C6 equatorial; C10 on N9 equatorial; C16 on C15 equatorial,1.02
3,C1-C2-N3-C4 5°; C8-N9-C10-C11 -179°; C15-C16-B17-O18 74°; C16-B17-O18-H45 175°; C16-B17-O19-H46 -180°; C5 on C6 equatorial; C10 on N9 equatorial; C16 on C15 equatorial,2.09
4,C1-C2-N3-C4 -11°; C8-N9-C10-C11 65°; C15-C16-B17-O18 52°; C16-B17-O18-H45 -3°; C16-B17-O19-H46 -178°; C5 on C6 equatorial; C10 on N9 equatorial; C16 on C15 equatorial,2.13
5,C1-C2-N3-C4 3°; C8-N9-C10-C11 -60°; C15-C16-B17-O18 -147°; C16-B17-O18-H45 -1°; C16-B17-O19-H46 -4°; C5 on C6 equatorial; C10 on N9 equatorial; C16 on C15 equatorial,4.00

**C=CN1CCC[C@@H](/C=C/[C@@H]2CC[C@@H](CO)CS[C@@H]2[Si](C)(C)C)C1**

conformer,shape,ΔE (kcal/mol)
1,C1-C2-N3-C4 8°; C6-C7-C8-C9 -124°; C8-C9-C10-C11 -103°; C12-C13-C14-O15 -67°; C13-C14-O15-H44 66°,0.00
2,C1-C2-N3-C4 149°; C6-C7-C8-C9 -119°; C8-C9-C10-C11 -101°; C12-C13-C14-O15 62°; C13-C14-O15-H44 180°,0.36
3,C1-C2-N3-C4 8°; C6-C7-C8-C9 -117°; C8-C9-C10-C11 -103°; C12-C13-C14-O15 -166°; C13-C14-O15-H44 -74°,1.96
4,C1-C2-N3-C4 -143°; C6-C7-C8-C9 73°; C8-C9-C10-C11 -100°; C12-C13-C14-O15 -171°; C13-C14-O15-H44 -179°,2.64
5,C1-C2-N3-C4 8°; C6-C7-C8-C9 0°; C8-C9-C10-C11 119°; C12-C13-C14-O15 -54°; C13-C14-O15-H44 -63°,4.40

**C=CN1CCC[C@@H](/C=C/[C@@H]2CC[C@@H](CO)CS[C@H]2[Si](C)(C)C)C1**

conformer,shape,ΔE (kcal/mol)
1,C1-C2-N3-C4 8°; C6-C7-C8-C9 1°; C8-C9-C10-C11 -112°; C12-C13-C14-O15 67°; C13-C14-O15-H44 179°,0.00
2,C1-C2-N3-C4 -144°; C6-C7-C8-C9 -119°; C8-C9-C10-C11 111°; C12-C13-C14-O15 -58°; C13-C14-O15-H44 -65°,1.18
3,C1-C2-N3-C4 -143°; C6-C7-C8-C9 126°; C8-C9-C10-C11 109°; C12-C13-C14-O15 -172°; C13-C14-O15-H44 -179°,1.59
4,C1-C2-N3-C4 8°; C6-C7-C8-C9 -2°; C8-C9-C10-C11 81°; C12-C13-C14-O15 67°; C13-C14-O15-H44 -74°,2.07
5,C1-C2-N3-C4 -144°; C6-C7-C8-C9 126°; C8-C9-C10-C11 41°; C12-C13-C14-O15 -58°; C13-C14-O15-H44 -179°,2.35

**C=CN1CCC[C@@H](/C=C/[C@H]2CC[C@H](CO)CS[C@@H]2[Si](C)(C)C)C1**

conformer,shape,ΔE (kcal/mol)
1,C1-C2-N3-C4 148°; C6-C7-C8-C9 -124°; C8-C9-C10-C11 107°; C12-C13-C14-O15 170°; C13-C14-O15-H44 174°,0.00
2,C1-C2-N3-C4 -11°; C6-C7-C8-C9 -123°; C8-C9-C10-C11 107°; C12-C13-C14-O15 57°; C13-C14-O15-H44 -177°,1.14
3,C1-C2-N3-C4 149°; C6-C7-C8-C9 2°; C8-C9-C10-C11 105°; C12-C13-C14-O15 57°; C13-C14-O15-H44 -176°,1.35
4,C1-C2-N3-C4 -11°; C6-C7-C8-C9 2°; C8-C9-C10-C11 109°; C12-C13-C14-O15 172°; C13-C14-O15-H44 -180°,2.75
5,C1-C2-N3-C4 -143°; C6-C7-C8-C9 5°; C8-C9-C10-C11 -105°; C12-C13-C14-O15 174°; C13-C14-O15-H44 -66°,3.24

**C=CN1CCC[C@@H](/C=C/[C@H]2CC[C@H](CO)CS[C@H]2[Si](C)(C)C)C1**

conformer,shape,ΔE (kcal/mol)
1,C1-C2-N3-C4 150°; C6-C7-C8-C9 124°; C8-C9-C10-C11 102°; C12-C13-C14-O15 65°; C13-C14-O15-H44 -178°,0.00
2,C1-C2-N3-C4 -11°; C6-C7-C8-C9 123°; C8-C9-C10-C11 101°; C12-C13-C14-O15 178°; C13-C14-O15-H44 -180°,0.26
3,C1-C2-N3-C4 -143°; C6-C7-C8-C9 2°; C8-C9-C10-C11 105°; C12-C13-C14-O15 -62°; C13-C14-O15-H44 -61°,0.29
4,C1-C2-N3-C4 -11°; C6-C7-C8-C9 128°; C8-C9-C10-C11 104°; C12-C13-C14-O15 -59°; C13-C14-O15-H44 -78°,1.41
5,C1-C2-N3-C4 148°; C6-C7-C8-C9 5°; C8-C9-C10-C11 19°; C12-C13-C14-O15 178°; C13-C14-O15-H44 -180°,2.41